**Computed bond strengths (gas phase, 298.15 K, ±2 kJ/mol)**

CC(C)C1=CC1Br:

bond: radicals formed | bond dissociation enthalpy (kJ/mol)
- C-H: CC(C)C1=[C]C1Br + [H] | 459.0
- C-C: C[CH]C + BrC1[C]=C1 | 431.8
- C-H: [CH2]C(C)C1=CC1Br + [H] | 429.7
- C-H: CC(C)C1=C[C]1Br + [H] | 410.7
- C-H: C[C](C)C1=CC1Br + [H] | 346.7
- C-C: [CH3] + C[CH]C1=CC1Br | 315.5
- C-Br: CC(C)C1=C[CH]1 + [Br] | 313.5

CC(C)C1=CC1C=O:

- C-H: CC(C)C1=[C]C1C=O + [H] | 455.3
- C-H: [CH2]C(C)C1=CC1C=O + [H] | 429.1
- C-C: C[CH]C + O=CC1[C]=C1 | 428.4
- C-H: CC(C)C1=C[C]1C=O + [H] | 379.7
- C-H: CC(C)C1=CC1[C]=O + [H] | 376.0
- C-C: CC(C)C1=C[CH]1 + [CH]=O | 367.8
- C-H: C[C](C)C1=CC1C=O + [H] | 343.6
- C-C: [CH3] + C[CH]C1=CC1C=O | 312.7

CC(C)C1=CC1P(C)C:

- C-H: CC(C)C1=[C]C1P(C)C + [H] | 447.3
- C-H: [CH2]C(C)C1=CC1P(C)C + [H] | 428.3
- C-C: C[CH]C + CP(C)C1[C]=C1 | 416.6
- C-H: [CH2]P(C)C1C=C1C(C)C + [H] | 406.9
- C-H: CC(C)C1=C[C]1P(C)C + [H] | 387.5
- C-H: C[C](C)C1=CC1P(C)C + [H] | 338.0
- C-P: CC(C)C1=C[CH]1 + C[P]C | 306.9
- C-C: [CH3] + C[CH]C1=CC1P(C)C | 305.8
- C-P: C[P]C1C=C1C(C)C + [CH3] | 305.6

CC(C)C1C=C1S(C)(=O)=O:

- C-H: CC(C)C1[C]=C1S(C)(=O)=O + [H] | 457.3
- C-H: [CH2]S(=O)(=O)C1=CC1C(C)C + [H] | 437.0
- C-H: [CH2]C(C)C1C=C1S(C)(=O)=O + [H] | 428.9
- C-H: C[C](C)C1C=C1S(C)(=O)=O + [H] | 392.3
- C-H: CC(C)[C]1C=C1S(C)(=O)=O + [H] | 371.4
- C-C: [CH3] + C[CH]C1C=C1S(C)(=O)=O | 358.9
- C-C: C[CH]C + CS(=O)(=O)C1=C[CH]1 | 349.5
- C-S: CC(C)C1[C]=C1 + C[S](=O)=O | 320.2
- C-S: CC(C)C1C=C1[S](=O)=O + [CH3] | 306.1